## Conformers (calculated, gas phase, atoms numbered as in the SMILES, hydrogens last, from a machine-learned potential, ±0.1 kcal/mol)

### CC(C)(C)[C@]12CCC[C@H]1[C@H](N)[C@@H](C#N)N[C@]2(C)S(C)(=O)=O

conformer: shape, energy above the lowest (kcal/mol)
- 1: C1-C2-C5-C6 32°; C9-C10-N11-H39 173°; N15-C16-S18-C19 43°; C2 on C5 equatorial; C6 on C5 axial; C8 on C9 equatorial; N11 on C10 equatorial; C13 on C12 equatorial; C17 on C16 equatorial; S18 on C16 axial, 0.00
- 2: C1-C2-C5-C6 63°; C9-C10-N11-H39 -66°; N15-C16-S18-C19 66°, 0.68
- 3: C1-C2-C5-C6 151°; C9-C10-N11-H39 -49°; N15-C16-S18-C19 44°; C2 on C5 equatorial; C6 on C5 axial; C8 on C9 equatorial; N11 on C10 equatorial; C13 on C12 equatorial; C17 on C16 equatorial; S18 on C16 axial, 1.09
- 4: C1-C2-C5-C6 31°; C9-C10-N11-H39 172°; N15-C16-S18-C19 157°; C2 on C5 equatorial; C6 on C5 axial; C8 on C9 equatorial; N11 on C10 equatorial; C13 on C12 equatorial; C17 on C16 equatorial; S18 on C16 axial, 1.47
- 5: C1-C2-C5-C6 56°; C9-C10-N11-H39 76°; N15-C16-S18-C19 70°; hydrogen bond N15-H···O20 2.22 Å, 3.17

### CC(C)(C)[C@]12CCC[C@H]1[C@@H](N)[C@@H](C#N)N[C@]2(C)S(C)(=O)=O

- 1: C1-C2-C5-C6 -70°; C9-C10-N11-H39 72°; N15-C16-S18-C19 158°, 0.00
- 2: C1-C2-C5-C6 -69°; C9-C10-N11-H39 -61°; N15-C16-S18-C19 -73°, 3.14
- 3: C1-C2-C5-C6 -82°; C9-C10-N11-H39 82°; N15-C16-S18-C19 41°; C2 on C5 equatorial; C6 on C5 axial; C8 on C9 equatorial; N11 on C10 axial; C13 on C12 equatorial; C17 on C16 equatorial; S18 on C16 axial, 3.55
- 4: C1-C2-C5-C6 -69°; C9-C10-N11-H39 -174°; N15-C16-S18-C19 46°, 3.85
- 5: C1-C2-C5-C6 -67°; C9-C10-N11-H39 52°; N15-C16-S18-C19 158°, 4.09

### CC(C)(C)[C@]12CCC[C@@H]1[C@H](N)[C@@H](C#N)N[C@]2(C)S(C)(=O)=O

- 1: C1-C2-C5-C6 69°; C9-C10-N11-H39 54°; N15-C16-S18-C19 -55°; C2 on C5 axial; C6 on C5 equatorial; C8 on C9 equatorial; N11 on C10 axial; C13 on C12 axial; C17 on C16 axial; S18 on C16 equatorial, 0.00
- 2: C1-C2-C5-C6 -166°; C9-C10-N11-H39 167°; N15-C16-S18-C19 73°; C2 on C5 axial; C6 on C5 equatorial; C8 on C9 equatorial; N11 on C10 axial; C13 on C12 axial; C17 on C16 axial; S18 on C16 equatorial, 0.12
- 3: C1-C2-C5-C6 -45°; C9-C10-N11-H39 56°; N15-C16-S18-C19 170°; C2 on C5 axial; C6 on C5 equatorial; C8 on C9 equatorial; N11 on C10 axial; C13 on C12 axial; C17 on C16 axial; S18 on C16 equatorial; hydrogen bond N15-H···O21 2.25 Å, 1.12
- 4: C1-C2-C5-C6 -172°; C9-C10-N11-H39 -27°; N15-C16-S18-C19 -52°; C2 on C5 axial; C6 on C5 equatorial; C8 on C9 equatorial; N11 on C10 axial; C13 on C12 axial; C17 on C16 axial; S18 on C16 equatorial, 1.32
- 5: C1-C2-C5-C6 -59°; C9-C10-N11-H39 -35°; N15-C16-S18-C19 60°, 1.91